**Computed enthalpies of homolysis (gas phase, 298.15 K, some bonds left out, ±0.02 eV)**

**C#CC(N)(C#N)CO**

bond	radicals formed	enthalpy of homolysis (eV)
C-H	[C]#CC(N)(C#N)CO + hydrogen atom ([H])	5.815
O-H	C#CC(N)(C#N)C[O] + hydrogen atom ([H])	4.645
N-H	C#CC([NH])(C#N)CO + hydrogen atom ([H])	4.528
C-C	[C]#C + N#C[C](N)CO	4.502
C-O	C#CC([CH2])(N)C#N + hydroxyl radical ([OH])	4.269
C-C	C#C[C](N)CO + [C]#N	4.194
C-H	C#CC(N)(C#N)[CH]O + hydrogen atom ([H])	4.158
C-N	C#C[C](C#N)CO + amino radical ([NH2])	3.070
C-C	C#C[C](N)C#N + [CH2]O	2.764

**NCC(CC(=O)O)c1ccccc1**

bond	radicals formed	enthalpy of homolysis (eV)
C-H	NCC(CC(=O)O)c1cc[c]cc1 + hydrogen atom ([H])	4.897
C-H	NCC(CC(=O)O)c1c[c]ccc1 + hydrogen atom ([H])	4.881
C-H	NCC(CC(=O)O)c1[c]cccc1 + hydrogen atom ([H])	4.865
C-O	NCC(C[C]=O)c1ccccc1 + hydroxyl radical ([OH])	4.754
O-H	NCC(CC([O])=O)c1ccccc1 + hydrogen atom ([H])	4.744
C-C	NC[CH]CC(=O)O + phenyl radical ([c]1ccccc1)	4.377
N-H	[NH]CC(CC(=O)O)c1ccccc1 + hydrogen atom ([H])	4.325
C-H	NCC([CH]C(=O)O)c1ccccc1 + hydrogen atom ([H])	4.117
C-C	[CH2]C(CN)c1ccccc1 + O=[C]O	4.038
C-H	N[CH]C(CC(=O)O)c1ccccc1 + hydrogen atom ([H])	4.007
C-H	NC[C](CC(=O)O)c1ccccc1 + hydrogen atom ([H])	3.834
C-N	amino radical ([NH2]) + [CH2]C(CC(=O)O)c1ccccc1	3.757
C-C	NC[CH]c1ccccc1 + [CH2]C(=O)O	3.249
C-C	[CH2]N + O=C(O)C[CH]c1ccccc1	3.104

**Cc1cocc1Br**

bond	radicals formed	enthalpy of homolysis (eV)
C-H	Cc1co[c]c1Br + hydrogen atom ([H])	5.257
C-H	Cc1[c]occ1Br + hydrogen atom ([H])	5.200
C-C	methyl radical ([CH3]) + Brc1[c]coc1	4.900
C-H	[CH2]c1cocc1Br + hydrogen atom ([H])	3.953
C-Br	Cc1[c]coc1 + bromine atom ([Br])	3.782

**C=CC1CC1S**

bond	radicals formed	enthalpy of homolysis (eV)
C-H	[CH]=CC1CC1S + hydrogen atom ([H])	4.831
C-C	vinyl radical ([CH]=C) + SC1[CH]C1	4.757
C-H	C=CC1[CH]C1S + hydrogen atom ([H])	4.723
C-H	C=[C]C1CC1S + hydrogen atom ([H])	4.645
C-H	C=CC1C[C]1S + hydrogen atom ([H])	4.327
C-H	C=C[C]1CC1S + hydrogen atom ([H])	4.139
S-H	C=CC1CC1[S] + hydrogen atom ([H])	3.609
C-S	C=CC1[CH]C1 + sulfanyl radical ([SH])	3.585

**CC(c1ncc[nH]1)S(C)(=O)=O**

bond	radicals formed	enthalpy of homolysis (eV)
C-H	CC(c1nc[c][nH]1)S(C)(=O)=O + hydrogen atom ([H])	5.220
C-H	CC(c1n[c]c[nH]1)S(C)(=O)=O + hydrogen atom ([H])	5.107
C-C	C[CH]S(C)(=O)=O + [c]1ncc[nH]1	4.880
C-H	[CH2]C(c1ncc[nH]1)S(C)(=O)=O + hydrogen atom ([H])	4.388
N-H	CC(C1=NC=C[N]1)S(C)(=O)=O + hydrogen atom ([H])	4.258
C-H	C[C](c1ncc[nH]1)S(C)(=O)=O + hydrogen atom ([H])	3.736
C-C	methyl radical ([CH3]) + CS(=O)(=O)[CH]c1ncc[nH]1	3.408
C-S	CC(c1ncc[nH]1)[S](=O)=O + methyl radical ([CH3])	3.187
C-S	C[CH]c1ncc[nH]1 + C[S](=O)=O	2.706

**CN1CCC(C(=O)O)CC1**

bond	radicals formed	enthalpy of homolysis (eV)
C-O	CN1CCC([C]=O)CC1 + hydroxyl radical ([OH])	4.734
O-H	CN1CCC(C([O])=O)CC1 + hydrogen atom ([H])	4.733
C-H	CN1C[CH]C(C(=O)O)CC1 + hydrogen atom ([H])	4.382
C-H	CN1[CH]CC(C(=O)O)CC1 + hydrogen atom ([H])	4.039
C-H	[CH2]N1CCC(C(=O)O)CC1 + hydrogen atom ([H])	4.029
C-C	CN1CC[CH]CC1 + O=[C]O	3.992
C-H	CN1CC[C](C(=O)O)CC1 + hydrogen atom ([H])	3.938
C-N	methyl radical ([CH3]) + O=C(O)C1CC[N]CC1	3.521

**c1cc(-c2ccn[nH]2)ccn1**

bond	radicals formed	enthalpy of homolysis (eV)
C-C	[c]1ccncc1 + [c]1ccn[nH]1	5.409
C-H	[c]1cn[nH]c1-c1ccncc1 + hydrogen atom ([H])	5.221
C-H	[c]1cc(-c2ccncc2)[nH]n1 + hydrogen atom ([H])	5.101
C-H	[c]1cnccc1-c1ccn[nH]1 + hydrogen atom ([H])	4.870
C-H	[c]1cc(-c2ccn[nH]2)ccn1 + hydrogen atom ([H])	4.664
N-H	C1=N[N]C(c2ccncc2)=C1 + hydrogen atom ([H])	4.446

**O=C(C[N+](=O)[O-])NCCO**

bond	radicals formed	enthalpy of homolysis (eV)
N-H	O=C(C[N+](=O)[O-])[N]CCO + hydrogen atom ([H])	4.743
O-H	[O]CCNC(=O)C[N+](=O)[O-] + hydrogen atom ([H])	4.629
C-N	[NH]C(=O)C[N+](=O)[O-] + [CH2]CO	4.371
C-N	O=[C]C[N+](=O)[O-] + [NH]CCO	4.328
C-O	[CH2]CNC(=O)C[N+](=O)[O-] + hydroxyl radical ([OH])	4.168
C-H	O=C([CH][N+](=O)[O-])NCCO + hydrogen atom ([H])	4.164
C-H	O=C(C[N+](=O)[O-])N[CH]CO + hydrogen atom ([H])	4.074
C-H	O=C(C[N+](=O)[O-])NC[CH]O + hydrogen atom ([H])	4.017
C-C	O=[C]NCCO + [CH2][N+](=O)[O-]	3.726
C-C	[CH2]NC(=O)C[N+](=O)[O-] + [CH2]O	3.552
C-N	[CH2]C(=O)NCCO + O=[N+][O-]	2.372